Calculated positions (Å), a relaxed molecule. Atoms in no particular order

atom x y z
H1 2.034 -0.685 1.919
C2 0.271 -0.211 -0.732
H3 1.343 -0.356 -0.702
C4 2.292 0.300 2.319
C5 -1.851 -0.882 -1.876
H6 -1.375 0.853 0.202
C7 -2.421 -1.620 -2.840
H8 0.755 0.377 3.497
C9 -0.301 0.718 0.222
H10 3.367 0.330 2.481
H11 -2.477 -0.253 -1.254
H12 -0.160 2.094 1.779
O13 -3.742 -1.669 -3.136
H14 2.233 2.345 1.696
C15 0.397 1.433 1.124
H16 2.396 1.192 0.379
H17 -4.221 -1.087 -2.541
C18 1.883 1.382 1.324
C19 -0.421 -0.913 -1.656
H20 -1.846 -2.264 -3.489
O21 1.704 0.487 3.596
H22 0.138 -1.570 -2.311

Bonds of each atom but hydrogen, with their lengths:
C2: H3 1.082, C9 1.449, C19 1.351
C4: H1 1.094, H10 1.088, C18 1.526, O21 1.418
C5: C7 1.341, H11 1.084, C19 1.447
C7: C5 1.341, O13 1.355, H20 1.080
C9: C2 1.449, H6 1.083, C15 1.346
O13: C7 1.355, H17 0.960
C15: C9 1.346, H12 1.085, C18 1.500
C18: C4 1.526, H14 1.090, C15 1.500, H16 1.092
C19: C2 1.351, C5 1.447, H22 1.083
O21: C4 1.418, H8 0.960

Double bonds: C2=C19, C5=C7, C9=C15

SMILES: O/C=C/C=C\C=C/CCO

Atoms in the order of the SMILES: O13, C7, C5, C19, C2, C9, C15, C18, C4, O21